# Reaction thermochemistry (computed, gas phase, 298.15 K, machine-learned potential, ±4 kJ/mol)

| reaction | type | heat of reaction (kJ/mol) |
| --- | --- | --- |
| O=C(C=CC1CO1)OCCc1ccccc1 + Br (hydrogen bromide) ⇌ O=C(CC(Br)C1CO1)OCCc1ccccc1 | addition of hydrogen bromide to the C=C bond | -67 |
| O=C(C=CC1CO1)OCCc1ccccc1 + C (methane) ⇌ C=CC1CO1 (vinyloxirane) + CC(=O)OCCc1ccccc1 | exchange of groups with methane | 20 |
| O=C(C=CC1CO1)OCCc1ccccc1 + C=CC=C (1,3-butadiene) ⇌ O=C(OCCc1ccccc1)C1CC=CCC1C1CO1 | Diels-Alder reaction with 1,3-butadiene | -159 |
| O=C(C=CC1CO1)OCCc1ccccc1 + Cl (hydrogen chloride) ⇌ O=C(CC(Cl)C1CO1)OCCc1ccccc1 | addition of hydrogen chloride to the C=C bond | -63 |
| O=C(C=CC1CO1)OCCc1ccccc1 + C (methane) ⇌ CCOC(=O)C=CC1CO1 + Cc1ccccc1 (toluene) | exchange of groups with methane | 11 |
| O=C(C=CC1CO1)OCCc1ccccc1 + O (water) ⇌ O=C(O)C=CC1CO1 + OCCc1ccccc1 ((2-hydroxyethyl)benzene) | hydrolysis of the C(=O)-O bond | 16 |
| O=C(C=CC1CO1)OCCc1ccccc1 + ClCl (chlorine) ⇌ O=C(C=CC1CO1)OCC(Cl)c1ccccc1 + Cl (hydrogen chloride) | chlorination of a saturated carbon | -121 |
| O=C(C=CC1CO1)OCCc1ccccc1 + ClCl (chlorine) ⇌ O=C(C=CC1CO1)OCCc1ccccc1Cl + Cl (hydrogen chloride) | chlorination of the aromatic ring | -125 |
| CC(=O)c1cccc(NCS(C)(=O)=O)c1 + ClCl (chlorine) ⇌ CS(=O)(=O)CNc1cccc(C(=O)CCl)c1 + Cl (hydrogen chloride) | chlorination of a saturated carbon | -100 |
| CC(=O)c1cccc(NCS(C)(=O)=O)c1 + ClCl (chlorine) ⇌ CC(=O)c1cc(Cl)cc(NCS(C)(=O)=O)c1 + Cl (hydrogen chloride) | chlorination of the aromatic ring | -120 |
| CC(=O)c1cccc(NCS(C)(=O)=O)c1 + ClCl (chlorine) ⇌ CC(=O)c1cccc(NC(Cl)S(C)(=O)=O)c1 + Cl (hydrogen chloride) | chlorination of a saturated carbon | -112 |
| CC(=O)c1cccc(NCS(C)(=O)=O)c1 + C#N (hydrogen cyanide) ⇌ CC(O)(C#N)c1cccc(NCS(C)(=O)=O)c1 | addition of hydrogen cyanide to the carbonyl group | -28 |
| CC(=O)c1cccc(NCS(C)(=O)=O)c1 + CN (methylamine) ⇌ CN=C(C)c1cccc(NCS(C)(=O)=O)c1 + O (water) | imine formation with methylamine | 2 |
| CC(=O)c1cccc(NCS(C)(=O)=O)c1 + O[N+](=O)[O-] (nitric acid) ⇌ CC(=O)c1cc(NCS(C)(=O)=O)ccc1[N+](=O)[O-] + O (water) | nitration of the aromatic ring with nitric acid | -99 |
| CC(=O)c1cccc(NCS(C)(=O)=O)c1 + O (water) ⇌ CC(O)(O)c1cccc(NCS(C)(=O)=O)c1 | hydration of the carbonyl group | -11 |
| CC(=O)c1cccc(NCS(C)(=O)=O)c1 + C (methane) ⇌ CC (ethane) + CS(=O)(=O)CNc1cccc(C=O)c1 | exchange of groups with methane | 37 |